Geometry, calculated (isolated molecules, Å, at the energy minimum):

CC(=O)c1ccnc(CC(=O)c2cncnc2)c1, C13H11N3O2

29
C13H11N3O2
N -0.414 1.330 -1.575
H -0.097 -3.711 -0.373
H 0.780 -3.747 -1.896
O -2.177 -3.225 -2.611
C 0.868 1.428 1.971
C -0.206 -3.868 -1.446
C -1.517 0.869 -2.179
C -0.525 2.865 3.717
C 0.464 0.434 -1.123
C 0.269 -0.944 -1.239
C 1.671 0.593 1.036
C -0.880 -1.411 -1.862
H 1.556 0.384 3.718
H -2.694 -0.813 -2.839
C -1.794 -0.477 -2.348
C 0.928 1.180 3.342
H -1.088 3.454 4.429
H -0.094 2.712 0.516
N -0.674 3.189 2.434
H 1.013 -1.617 -0.836
H 2.592 0.513 -0.856
C -1.175 -2.875 -2.026
O 2.267 -0.386 1.437
N 0.240 1.895 4.227
H -0.573 -4.871 -1.636
C 1.698 0.967 -0.434
H -2.206 1.622 -2.538
H 1.736 2.044 -0.574
C 0.032 2.464 1.563

Rotational constants (GHz): 0.785, 0.229, 0.211

CC(=O)c1ccnc(O[Si](C)(C)C)n1, C9H14N2O2Si

28
C9H14N2O2Si
O 0.931 0.228 -0.122
C 3.666 0.050 0.121
C -3.041 -0.174 0.014
Si 2.076 -0.745 0.649
H 2.010 -2.511 -1.072
H -4.115 -0.258 0.033
C 1.965 -2.486 0.017
N -1.092 0.967 -0.769
H -2.595 -1.849 1.295
O -4.449 1.721 -1.493
H 2.803 -3.074 0.397
C -0.384 0.080 -0.068
H 1.040 -2.962 0.336
H -1.824 2.411 -2.980
H 2.689 -1.177 2.982
H -1.888 3.461 -1.591
H 1.872 0.377 2.837
C -3.241 1.816 -1.505
H 4.522 -0.493 0.522
N -0.872 -0.921 0.668
H -3.224 3.507 -2.781
H 3.725 1.080 0.473
C 1.866 -0.657 2.490
H 0.932 -1.121 2.801
C -2.506 2.875 -2.269
C -2.415 0.827 -0.718
H 3.751 0.061 -0.965
C -2.202 -1.035 0.699

Rotational constants (GHz): 1.379, 0.309, 0.275